Bond strengths (computed, gas phase, 298.15 K, ±2 kJ/mol):

C=C(C)C=CC=N

bond	radicals formed	bond dissociation enthalpy (kJ/mol)
C-C	C=[C]C=CC=N + [CH3]	372.7
C-C	C=[C]C + [CH]=CC=N	478.7
C-C	[CH]=CC(=C)C + [CH]=N	434.0
C-H	[CH]=C(C)C=CC=N + [H]	467.9
C-H	[CH2]C(=C)C=CC=N + [H]	377.0
C-H	C=C(C)[C]=CC=N + [H]	433.6
C-H	C=C(C)C=[C]C=N + [H]	444.3
C-H	C=C(C)C=C[C]=N + [H]	377.3
N-H	C=C(C)C=CC=[N] + [H]	378.0

C=C(C)C=CC=NC(=O)O

bond	radicals formed	bond dissociation enthalpy (kJ/mol)
C-C	C=[C]C=CC=NC(=O)O + [CH3]	368.6
C-C	C=[C]C + [CH]=CC=NC(=O)O	488.0
C-C	[CH]=CC(=C)C + [CH]=NC(=O)O	459.3
C-N	C=C(C)C=CC=[N] + O=[C]O	348.0
C-O	C=C(C)C=CC=N[C]=O + [OH]	345.6
C-H	[CH]=C(C)C=CC=NC(=O)O + [H]	472.8
C-H	[CH2]C(=C)C=CC=NC(=O)O + [H]	381.3
C-H	C=C(C)[C]=CC=NC(=O)O + [H]	439.0
C-H	C=C(C)C=[C]C=NC(=O)O + [H]	471.9
C-H	C=C(C)C=C[C]=NC(=O)O + [H]	421.0
O-H	C=C(C)C=CC=NC([O])=O + [H]	454.3

C=C(C)C=CC=NC1CC1

bond	radicals formed	bond dissociation enthalpy (kJ/mol)
C-C	C=[C]C=CC=NC1CC1 + [CH3]	373.0
C-C	C=[C]C + [CH]=CC=NC1CC1	485.5
C-C	[CH]=CC(=C)C + [CH]=NC1CC1	447.9
C-N	C=C(C)C=CC=[N] + [CH]1CC1	367.9
C-H	[CH]=C(C)C=CC=NC1CC1 + [H]	472.7
C-H	[CH2]C(=C)C=CC=NC1CC1 + [H]	380.5
C-H	C=C(C)[C]=CC=NC1CC1 + [H]	438.5
C-H	C=C(C)C=[C]C=NC1CC1 + [H]	468.5
C-H	C=C(C)C=C[C]=NC1CC1 + [H]	392.1
C-H	C=C(C)C=CC=N[C]1CC1 + [H]	384.2
C-H	C=C(C)C=CC=NC1[CH]C1 + [H]	455.2

C=C(C)C=CC=NSC

bond	radicals formed	bond dissociation enthalpy (kJ/mol)
C-C	C=[C]C=CC=NSC + [CH3]	358.3
C-C	C=[C]C + [CH]=CC=NSC	484.0
C-C	[CH]=CC(=C)C + [CH]=NSC	451.9
N-S	C=C(C)C=CC=[N] + C[S]	250.4
C-S	C=C(C)C=CC=N[S] + [CH3]	270.6
C-H	[CH]=C(C)C=CC=NSC + [H]	471.6
C-H	[CH2]C(=C)C=CC=NSC + [H]	380.7
C-H	C=C(C)[C]=CC=NSC + [H]	439.5
C-H	C=C(C)C=[C]C=NSC + [H]	420.1
C-H	C=C(C)C=C[C]=NSC + [H]	396.0
C-H	[CH2]SN=CC=CC(=C)C + [H]	392.6

C=CC=CC=NC(F)(F)F

bond	radicals formed	bond dissociation enthalpy (kJ/mol)
C-C	[CH]=C + [CH]=CC=NC(F)(F)F	494.4
C-C	[CH]=CC=C + [CH]=NC(F)(F)F	462.3
C-N	C=CC=CC=[N] + F[C](F)F	371.4
C-F	C=CC=CC=N[C](F)F + [F]	438.7
C-H	[CH]=CC=CC=NC(F)(F)F + [H]	469.1
C-H	C=[C]C=CC=NC(F)(F)F + [H]	404.2
C-H	C=C[C]=CC=NC(F)(F)F + [H]	429.7
C-H	C=CC=[C]C=NC(F)(F)F + [H]	458.6
C-H	C=CC=C[C]=NC(F)(F)F + [H]	397.5

C=CC=CC=NC=O

bond	radicals formed	bond dissociation enthalpy (kJ/mol)
C-C	[CH]=C + [CH]=CC=NC=O	497.3
C-C	[CH]=CC=C + [CH]=NC=O	455.8
C-N	C=CC=CC=[N] + [CH]=O	325.7
C-H	[CH]=CC=CC=NC=O + [H]	471.8
C-H	C=[C]C=CC=NC=O + [H]	409.2
C-H	C=C[C]=CC=NC=O + [H]	437.4
C-H	C=CC=[C]C=NC=O + [H]	454.0
C-H	C=CC=C[C]=NC=O + [H]	417.4
C-H	C=CC=CC=N[C]=O + [H]	274.9

C=CC=CC=NCCO

bond	radicals formed	bond dissociation enthalpy (kJ/mol)
C-C	[CH]=C + [CH]=CC=NCCO	492.2
C-C	[CH]=CC=C + [CH]=NCCO	447.6
C-N	C=CC=CC=[N] + [CH2]CO	330.5
C-C	[CH2]N=CC=CC=C + [CH2]O	287.2
C-O	[CH2]CN=CC=CC=C + [OH]	403.5
C-H	[CH]=CC=CC=NCCO + [H]	468.3
C-H	C=[C]C=CC=NCCO + [H]	410.7
C-H	C=C[C]=CC=NCCO + [H]	439.7
C-H	C=CC=[C]C=NCCO + [H]	471.6
C-H	C=CC=C[C]=NCCO + [H]	412.0
C-H	C=CC=CC=N[CH]CO + [H]	322.8
C-H	C=CC=CC=NC[CH]O + [H]	397.3
O-H	C=CC=CC=NCC[O] + [H]	445.9

C=CC=CC=NN(C)C

bond	radicals formed	bond dissociation enthalpy (kJ/mol)
C-C	[CH]=C + [CH]=CC=NN(C)C	492.0
C-C	[CH]=CC=C + [CH]=NN(C)C	457.5
N-N	C=CC=CC=[N] + C[N]C	250.0
C-N	C=CC=CC=N[N]C + [CH3]	261.8
C-H	[CH]=CC=CC=NN(C)C + [H]	467.7
C-H	C=[C]C=CC=NN(C)C + [H]	402.6
C-H	C=C[C]=CC=NN(C)C + [H]	434.1
C-H	C=CC=[C]C=NN(C)C + [H]	435.8
C-H	C=CC=C[C]=NN(C)C + [H]	402.5
C-H	[CH2]N(C)N=CC=CC=C + [H]	370.6